Bonds broken and formed (calculated, isolated molecules, 298.15 K, bond dissociation enthalpies in kJ/mol, ±2 kJ/mol)

COC(=O)C1CCN(Cl)C(=O)C1 + C -> CCl + COC(=O)C1CCNC(=O)C1: ΔH -99.2 kJ/mol
  broken: Cl-N in COC(=O)C1CCN(Cl)C(=O)C1 264.1, C-H in C 438.0
  formed: Cl-C in CCl 349.7, N-H in COC(=O)C1CCNC(=O)C1 451.6

COC(=O)C1CCN(N)C(=O)C1 + O -> COO + NN1CCC(C=O)CC1=O: ΔH 358.8 kJ/mol
  broken: O-C in COC(=O)C1CCN(N)C(=O)C1 421.7, O-H in O 496.4
  formed: O-O in COO 184.3, C-H in NN1CCC(C=O)CC1=O 375.0

COC(=O)N1CCC(C#N)CC1=O + ClCl -> COC(=O)Cl + N#CC1CCN(Cl)C(=O)C1: ΔH 26.5 kJ/mol
  broken: C-N in COC(=O)N1CCC(C#N)CC1=O 409.1, Cl-Cl in ClCl 242.0
  formed: C-Cl in COC(=O)Cl 359.7, N-Cl in N#CC1CCN(Cl)C(=O)C1 264.9

COC(=O)N1CCC(C(C)(C)C)CC1=O + CCl -> C + COC(=O)N1C(=O)CC(C(C)(C)C)CC1Cl: ΔH -29.8 kJ/mol
  broken: H-C in COC(=O)N1CCC(C(C)(C)C)CC1=O 395.5, C-Cl in CCl 349.7
  formed: H-C in C 438.0, C-Cl in COC(=O)N1C(=O)CC(C(C)(C)C)CC1Cl 337.0